Computed tautomeric equilibria (gas phase, 298.15 K, ±1.7 kJ/mol)

tautomer A,tautomer B,ΔH (A to B) (kJ/mol),ΔG (A to B) (kJ/mol),B at equilibrium (%)
CC(=O)NCC#CCO,CC(O)=NCC#CCO,53.4,56.5,<1
CC(=O)NCC#CCO,C=C(O)NCC#CCO,101.4,107.0,<1
CCC#CCC(=O)O,CCC#CC=C(O)O,68.3,69.4,<1
CCC#CCOC(C)=O,C=C(O)OCC#CCC,108.4,111.2,<1